## Calculated conformers of FC(F)(F)OCC=S (gas phase, atoms numbered as in the SMILES, hydrogens last, machine-learned potential, ±0.4 kJ/mol)

{"conformer": "1", "shape": "F1-C2-O5-C6 -180°; C2-O5-C6-C7 173°; O5-C6-C7-S8 155°", "relative_energy_kj_per_mol": 0.0}
{"conformer": "2", "shape": "F1-C2-O5-C6 60°; C2-O5-C6-C7 -83°; O5-C6-C7-S8 160°", "relative_energy_kj_per_mol": 0.3}
{"conformer": "3", "shape": "F1-C2-O5-C6 -175°; C2-O5-C6-C7 101°; O5-C6-C7-S8 151°", "relative_energy_kj_per_mol": 1.2}
{"conformer": "4", "shape": "F1-C2-O5-C6 -54°; C2-O5-C6-C7 104°; O5-C6-C7-S8 -3°", "relative_energy_kj_per_mol": 4.2}